# Bonds broken and formed, calculated (gas phase, 298.15 K, bond dissociation enthalpies in kJ/mol, from a machine-learned potential, ±1.8 kJ/mol)

CNC(=O)CCN + [H][H] → N + CCC(=O)NC
Broken: N-C in CNC(=O)CCN 367.6, H-H in [H][H] 435.4
Formed: N-H in N 448.6, C-H in CCC(=O)NC 423.4
ΔH = 803.0 - 872.0 = -69.0 kJ/mol